Proton affinities (computed, gas phase, 298.15 K, machine-learned potential, ±1.9 kJ/mol)

Sc1ncccn1:

ion formed	atom	proton affinity (kJ/mol)
Sc1nccc[nH+]1	N	892
[SH2+]c1ncccn1	S	767

CSN1CCC(Br)C1:

ion formed	atom	proton affinity (kJ/mol)
CS[NH+]1CCC(Br)C1	N	917
C[SH+]N1CCC(Br)C1	S	859

C=C(C)CS(N)(=O)=O:

ion formed	atom	proton affinity (kJ/mol)
C=C(C)CS(N)(=O)=[OH+]	O	805

O=Cc1cocc1S:

ion formed	atom	proton affinity (kJ/mol)
[OH+]=Cc1cocc1S	O	826

O=C(CO)OC[N+](=O)[O-]:

ion formed	atom	proton affinity (kJ/mol)
O=[N+]([O-])COC(=[OH+])CO	O	782
O=C(C[OH2+])OC[N+](=O)[O-]	O	760
O=C(CO)[OH+]C[N+](=O)[O-]	O	709

NC(CO)C(=O)OCS:

ion formed	atom	proton affinity (kJ/mol)
[NH3+]C(CO)C(=O)OCS	N	920
NC(CO)C(=[OH+])OCS	O	877
NC(CO)C(=O)OC[SH2+]	S	762